## Computed conformers (gas phase, atoms numbered as in the SMILES, hydrogens last, machine-learned potential, ±0.4 kJ/mol)

### CN([C@@H]1C[C@H]2CCCC[C@H]2C1)[C@@H]1SCCCN1C(F)(F)F

| conformer | shape | energy above the lowest (kJ/mol) |
| --- | --- | --- |
| 1 | C1-N2-C3-C4 -53°; C1-N2-C12-S13 77°; C16-N17-C18-F19 71° | 0.0 |
| 2 | C1-N2-C3-C4 49°; C1-N2-C12-S13 71°; C16-N17-C18-F19 -51° | 6.8 |
| 3 | C1-N2-C3-C4 59°; C1-N2-C12-S13 180°; C16-N17-C18-F19 78° | 12.4 |
| 4 | C1-N2-C3-C4 170°; C1-N2-C12-S13 36°; C16-N17-C18-F19 -77°; C4 on C5 axial; C11 on C10 equatorial; N2 on C12 equatorial; C18 on N17 axial | 17.5 |

### CN([C@H]1C[C@H]2CCCC[C@H]2C1)[C@@H]1SCCCN1C(F)(F)F

| conformer | shape | energy above the lowest (kJ/mol) |
| --- | --- | --- |
| 1 | C1-N2-C3-C4 52°; C1-N2-C12-S13 58°; C16-N17-C18-F19 -39° | 0.0 |
| 2 | C1-N2-C3-C4 154°; C1-N2-C12-S13 -53°; C16-N17-C18-F19 -179°; C4 on C5 axial; C11 on C10 equatorial; N2 on C12 axial; C18 on N17 axial | 1.7 |
| 3 | C1-N2-C3-C4 44°; C1-N2-C12-S13 -42°; C16-N17-C18-F19 -172°; C4 on C5 axial; C11 on C10 equatorial; N2 on C12 axial; C18 on N17 axial | 2.0 |
| 4 | C1-N2-C3-C4 -62°; C1-N2-C12-S13 179°; C16-N17-C18-F19 71° | 3.8 |
| 5 | C1-N2-C3-C4 -51°; C1-N2-C12-S13 -55°; C16-N17-C18-F19 71° | 3.8 |

### Nc1nccnc1[C@@H](CO)NC(=O)N[C@@H]1CCCN1

| conformer | shape | energy above the lowest (kJ/mol) |
| --- | --- | --- |
| 1 | H20-N1-C2-N3 -11°; N6-C7-C8-C9 -29°; C7-C8-C9-O10 70°; C8-C9-O10-H27 -61°; C7-C8-N11-C12 97°; hydrogen bond N1-H···O13 1.87 Å; hydrogen bond O10-H···N6 2.02 Å; hydrogen bond N11-H···N19 2.02 Å | 0.0 |
| 2 | H20-N1-C2-N3 -144°; N6-C7-C8-C9 -47°; C7-C8-C9-O10 -175°; C8-C9-O10-H27 -47°; C7-C8-N11-C12 79°; hydrogen bond N1-H···O13 2.01 Å | 20.7 |
| 3 | H20-N1-C2-N3 13°; N6-C7-C8-C9 -113°; C7-C8-C9-O10 -126°; C8-C9-O10-H27 -61°; C7-C8-N11-C12 176°; hydrogen bond O10-H···O13 2.05 Å | 23.4 |
| 4 | H20-N1-C2-N3 12°; N6-C7-C8-C9 -114°; C7-C8-C9-O10 -125°; C8-C9-O10-H27 -61°; C7-C8-N11-C12 175°; hydrogen bond O10-H···O13 2.08 Å | 31.2 |
| 5 | H20-N1-C2-N3 142°; N6-C7-C8-C9 106°; C7-C8-C9-O10 82°; C8-C9-O10-H27 -56°; C7-C8-N11-C12 81° | 32.6 |

### NC[C@@H]1C[C@@H](Br)CO1

| conformer | shape | energy above the lowest (kJ/mol) |
| --- | --- | --- |
| 1 | H9-N1-C2-C3 -174°; N1-C2-C3-C4 55° | 0.0 |
| 2 | H9-N1-C2-C3 68°; N1-C2-C3-C4 61° | 0.6 |
| 3 | H9-N1-C2-C3 -53°; N1-C2-C3-C4 176° | 4.9 |
| 4 | H9-N1-C2-C3 -61°; N1-C2-C3-C4 180° | 5.6 |
| 5 | H9-N1-C2-C3 52°; N1-C2-C3-C4 60° | 6.1 |

### Cc1ccc(COCc2ccc(F)cc2)cc1

| conformer | shape | energy above the lowest (kJ/mol) |
| --- | --- | --- |
| 1 | C4-C5-C6-O7 -127°; C5-C6-O7-C8 60°; C6-O7-C8-C9 62°; O7-C8-C9-C10 -126° | 0.0 |
| 2 | C4-C5-C6-O7 54°; C5-C6-O7-C8 60°; C6-O7-C8-C9 60°; O7-C8-C9-C10 -126° | 0.1 |
| 3 | C4-C5-C6-O7 -136°; C5-C6-O7-C8 68°; C6-O7-C8-C9 -180°; O7-C8-C9-C10 -41° | 5.0 |
| 4 | C4-C5-C6-O7 -46°; C5-C6-O7-C8 -70°; C6-O7-C8-C9 172°; O7-C8-C9-C10 91° | 5.0 |
| 5 | C4-C5-C6-O7 142°; C5-C6-O7-C8 -178°; C6-O7-C8-C9 70°; O7-C8-C9-C10 42° | 5.9 |

### CC(C)(C)[C@@H]1CCCCNC1

| conformer | shape | energy above the lowest (kJ/mol) |
| --- | --- | --- |
| 1 | C1-C2-C5-C6 -46° | 0.0 |
| 2 | C1-C2-C5-C6 -163° | 4.2 |
| 3 | C1-C2-C5-C6 175° | 7.7 |
| 4 | C1-C2-C5-C6 -69° | 14.1 |
| 5 | C1-C2-C5-C6 45° | 18.8 |